**Enthalpies of homolysis, computed (isolated molecules, 298.15 K, ±0.02 eV)**

C=Cc1cc(N(C)C)on1

bond	radicals formed	enthalpy of homolysis (eV)
C-C	vinyl radical, [CH]=C + CN(C)c1c[c]no1	5.235
C-N	C=Cc1c[c]on1 + C[N]C	4.585
C-N	C=Cc1cc([N]C)on1 + methyl radical, [CH3]	2.982
C-H	[CH]=Cc1cc(N(C)C)on1 + hydrogen atom, [H]	4.839
C-H	C=[C]c1cc(N(C)C)on1 + hydrogen atom, [H]	4.695
C-H	C=Cc1[c]c(N(C)C)on1 + hydrogen atom, [H]	5.250
C-H	[CH2]N(C)c1cc(C=C)no1 + hydrogen atom, [H]	4.011

CN(C)CC(=O)c1cccc(CO)c1

bond	radicals formed	enthalpy of homolysis (eV)
C-N	methyl radical, [CH3] + C[N]CC(=O)c1cccc(CO)c1	3.423
C-N	C[N]C + [CH2]C(=O)c1cccc(CO)c1	3.157
C-C	[CH2]N(C)C + O=[C]c1cccc(CO)c1	3.244
C-C	CN(C)C[C]=O + OCc1c[c]ccc1	4.167
C-C	CN(C)CC(=O)c1c[c]ccc1 + [CH2]O	4.302
C-O	[CH2]c1cccc(C(=O)CN(C)C)c1 + hydroxyl radical, [OH]	3.535
C-H	[CH2]N(C)CC(=O)c1cccc(CO)c1 + hydrogen atom, [H]	4.022
C-H	CN(C)[CH]C(=O)c1cccc(CO)c1 + hydrogen atom, [H]	3.337
C-H	CN(C)CC(=O)c1[c]ccc(CO)c1 + hydrogen atom, [H]	4.855
C-H	CN(C)CC(=O)c1c[c]cc(CO)c1 + hydrogen atom, [H]	4.884
C-H	CN(C)CC(=O)c1cc[c]c(CO)c1 + hydrogen atom, [H]	4.880
C-H	CN(C)CC(=O)c1cccc([CH]O)c1 + hydrogen atom, [H]	3.608
O-H	CN(C)CC(=O)c1cccc(C[O])c1 + hydrogen atom, [H]	4.555
C-H	CN(C)CC(=O)c1[c]c(CO)ccc1 + hydrogen atom, [H]	4.791

CC(=O)NCOC(C)=S

bond	radicals formed	enthalpy of homolysis (eV)
C-C	methyl radical, [CH3] + CC(=S)OCN[C]=O	3.878
C-N	acetyl radical, C[C]=O + CC(=S)OC[NH]	4.253
C-N	CC([NH])=O + [CH2]OC(C)=S	4.288
C-O	[CH2]NC(C)=O + CC([O])=S	2.674
C-O	CC(=O)NC[O] + C[C]=S	4.175
C-C	CC(=O)NCO[C]=S + methyl radical, [CH3]	3.928
C-H	[CH2]C(=O)NCOC(C)=S + hydrogen atom, [H]	4.264
N-H	CC(=O)[N]COC(C)=S + hydrogen atom, [H]	4.733
C-H	CC(=O)N[CH]OC(C)=S + hydrogen atom, [H]	4.303
C-H	[CH2]C(=S)OCNC(C)=O + hydrogen atom, [H]	3.973